# Bond lengths and angles of N#C/N=C\C=C\c1cccs1 (calculated, isolated molecules, atoms numbered as in the SMILES, hydrogens last)

bond,length (Å)
N1#C2,1.163
C2-N3,1.344
N3=C4,1.293
C4-C5,1.439
C5=C6,1.350
C6-C7,1.439
C7:C8,1.377
C8:C9,1.414
C9:C10,1.368
C10:S11,1.709
S11:C7,1.724

angle,value (degrees)
N1-C2-N3,175.3
C2-N3-C4,117.9
N3-C4-C5,127.2
C4-C5-C6,120.2
C5-C6-C7,126.4
C6-C7-C8,125.9
C6-C7-S11,123.3
C8-C7-S11,110.8
C7-C8-C9,113.0
C8-C9-C10,112.1
C9-C10-S11,112.2
C10-S11-C7,91.9